Computed vibrations (isolated molecules, harmonic):

COC(C)(OC)c1ccc([N+](=O)[O-])cc1, C10H13NO4

Harmonic vibrations (cm^-1): 34, 54, 64, 103, 120, 134, 165, 176, 218, 223, 251, 281, 300, 338, 357, 399, 419, 460, 488, 507, 536, 604, 637, 672, 712, 744, 773, 858, 862, 880, 896, 912, 992, 1005, 1035, 1078, 1091, 1114, 1123, 1134, 1156, 1182, 1188, 1192, 1196, 1226, 1240, 1310, 1323, 1345, 1387, 1409, 1434, 1472, 1477, 1487, 1498, 1499, 1510, 1519, 1529, 1532, 1584, 1649, 1655, 3032, 3033, 3058, 3102, 3104, 3146, 3147, 3150, 3152, 3196, 3224, 3235, 3237
Zero-point energy: 589.5 kJ/mol
Entropy at 298.15 K (vibrations below 60 cm^-1 counted as 60): 506.1 J/(mol K)
Rotational constants (GHz): 1.524, 0.299, 0.281

CC(C)CN(C=O)CC(F)F, C7H13F2NO

Harmonic vibrations (cm^-1): 42, 46, 59, 80, 103, 172, 223, 246, 274, 294, 312, 334, 388, 421, 434, 459, 516, 581, 715, 835, 891, 907, 931, 943, 971, 981, 1028, 1091, 1117, 1148, 1157, 1162, 1207, 1234, 1271, 1329, 1336, 1355, 1376, 1401, 1407, 1413, 1422, 1429, 1450, 1460, 1476, 1493, 1498, 1504, 1513, 1519, 1741, 3000, 3023, 3029, 3032, 3042, 3079, 3091, 3102, 3107, 3118, 3120, 3127, 3146
Zero-point energy: 530.6 kJ/mol
Entropy at 298.15 K (vibrations below 60 cm^-1 counted as 60): 464.6 J/(mol K)
Rotational constants (GHz): 1.480, 0.642, 0.514

CC(=O)O/C=C/C=C/C=C\C#N, C9H9NO2

Harmonic vibrations (cm^-1): 28, 49, 56, 83, 99, 102, 162, 202, 219, 272, 307, 328, 396, 416, 501, 540, 561, 596, 660, 714, 754, 846, 892, 921, 933, 942, 976, 1011, 1020, 1072, 1120, 1160, 1186, 1225, 1252, 1266, 1317, 1329, 1342, 1411, 1432, 1480, 1486, 1614, 1666, 1699, 1824, 2266, 3068, 3143, 3147, 3163, 3174, 3184, 3186, 3218, 3221
Zero-point energy: 420.1 kJ/mol
Entropy at 298.15 K (vibrations below 60 cm^-1 counted as 60): 478.3 J/(mol K)
Rotational constants (GHz): 3.632, 0.239, 0.225

CC(=O)O/C=C/C=C\C=C\C#N, C9H9NO2

Harmonic vibrations (cm^-1): 28, 47, 69, 86, 112, 114, 142, 168, 200, 271, 287, 325, 420, 431, 494, 537, 555, 595, 630, 692, 778, 853, 867, 912, 945, 980, 1011, 1011, 1018, 1061, 1072, 1159, 1185, 1243, 1255, 1286, 1297, 1322, 1344, 1411, 1456, 1480, 1487, 1616, 1665, 1698, 1826, 2268, 3068, 3144, 3159, 3178, 3184, 3187, 3191, 3200, 3220
Zero-point energy: 420.1 kJ/mol
Entropy at 298.15 K (vibrations below 60 cm^-1 counted as 60): 479.5 J/(mol K)
Rotational constants (GHz): 2.588, 0.253, 0.231

C=C[C@H](OC(=O)Cc1ccncc1)C(C)(C)C, C14H19NO2

Harmonic vibrations (cm^-1): 16, 32, 38, 46, 58, 77, 101, 149, 210, 227, 241, 258, 268, 283, 294, 319, 346, 364, 375, 384, 412, 437, 470, 495, 536, 564, 645, 666, 678, 727, 769, 802, 820, 878, 885, 911, 925, 953, 954, 955, 964, 966, 981, 991, 1004, 1009, 1019, 1026, 1047, 1067, 1092, 1105, 1153, 1183, 1232, 1242, 1243, 1262, 1267, 1293, 1302, 1317, 1322, 1352, 1365, 1371, 1402, 1403, 1431, 1446, 1468, 1482, 1486, 1494, 1494, 1511, 1514, 1528, 1531, 1612, 1646, 1696, 1793, 3029, 3031, 3034, 3079, 3092, 3103, 3106, 3109, 3114, 3116, 3118, 3144, 3147, 3169, 3172, 3173, 3193, 3196, 3238
Zero-point energy: 801.8 kJ/mol
Entropy at 298.15 K (vibrations below 60 cm^-1 counted as 60): 560.4 J/(mol K)
Rotational constants (GHz): 0.798, 0.310, 0.273